A relaxed molecule, calculated positions (Å). Atoms in no particular order

| atom | x (Å) | y (Å) | z (Å) |
| --- | --- | --- | --- |
| C1 | -0.272 | 0.532 | -0.507 |
| F2 | 0.013 | 0.965 | -2.779 |
| F3 | -0.614 | -1.025 | -2.242 |
| O4 | 1.020 | -1.157 | 2.348 |
| C5 | 0.605 | -0.067 | 1.676 |
| F6 | -1.993 | 0.622 | -2.077 |
| O7 | 0.586 | 1.038 | 2.149 |
| H8 | 1.275 | -0.856 | 3.229 |
| C9 | -0.716 | 0.261 | -1.907 |
| H10 | 0.254 | -1.453 | -0.009 |
| H11 | -0.337 | 1.560 | -0.180 |
| C12 | 0.180 | -0.421 | 0.299 |

Bonds of each atom but hydrogen, with their lengths:
C1: C9 1.494, H11 1.081, C12 1.327
F2: C9 1.337
F3: C9 1.333
O4: C5 1.346, H8 0.965
C5: O4 1.346, O7 1.202, C12 1.484
F6: C9 1.338
O7: C5 1.202
C9: C1 1.494, F2 1.337, F3 1.333, F6 1.338
C12: C1 1.327, C5 1.484, H10 1.080

Double bonds: C1=C12, C5=O7

C12=C1 E: C5 and C9 on opposite sides

SMILES: O=C(O)/C=C/C(F)(F)F

Atoms in the order of the SMILES: O7, C5, O4, C12, C1, C9, F6, F3, F2